**Reaction thermochemistry, calculated (gas phase, 298.15 K, ±0.03 eV)**

reaction: heat of reaction (eV), Gibbs energy of reaction (eV)
- CC(C)C1CCN(C(C)C)C1 + methane (C) → ethane (CC) + CCN1CCC(C(C)C)C1: 0.200, 0.150
- CC(C)C1CCN(C(C)C)C1 + chlorine (ClCl) → CC(C)N1CCC(C(C)(C)Cl)C1 + hydrogen chloride (Cl): -1.468, -1.411
- CC(C)C1CCN(C(C)C)C1 + methane (C) → ethane (CC) + CCC1CCN(C(C)C)C1: 0.191, 0.139
- CC(C)C1CCN(C(C)C)C1 + chlorine (ClCl) → CC(C)N1CCC(Cl)(C(C)C)C1 + hydrogen chloride (Cl): -1.406, -1.348